Bonds broken and formed, calculated (isolated molecules, 298.15 K, bond dissociation enthalpies in kcal/mol, ±0.5 kcal/mol)

CC(=O)NCOC=O + S → CC(=O)S + NCOC=O; broken C-N in CC(=O)NCOC=O 98.3, S-H in S 90.9; formed C-S in CC(=O)S 74.1, N-H in NCOC=O 103.9; ΔH 189.2 - 178.0 = 11.2 kcal/mol

COCCOC=O + C → COCC(C)OC=O + [H][H]; broken C-H in COCCOC=O 98.8, C-H in C 104.7; formed C-C in COCC(C)OC=O 90.8, H-H in [H][H] 104.1; ΔH 203.5 - 194.9 = 8.6 kcal/mol